Computed geometry (isolated molecules, Å, at the energy minimum)

21
C7H13Cl
H -1.553 0.542 -1.871
H 0.078 1.221 -1.930
H -0.531 2.687 0.021
C -0.523 0.514 0.030
C -1.399 -0.588 0.633
H -2.424 -0.486 0.275
H 1.220 1.336 1.127
H 1.826 -2.655 0.526
C 1.781 -0.529 0.473
C -0.533 0.428 -1.499
C 0.893 0.460 0.579
H 2.446 -1.952 -0.961
H -1.409 -0.515 1.720
C 1.672 -1.857 -0.200
H -0.149 -0.524 -1.860
Cl 3.348 -0.304 1.222
C -1.118 1.866 0.434
H -1.049 -1.584 0.368
H -1.138 1.972 1.519
H 0.703 -1.991 -0.667
H -2.139 1.956 0.063
SMILES: C/C(Cl)=C\C(C)(C)C